Geometry (calculated, isolated molecules, Å, at the energy minimum):

C[C@H](c1cccc(C(=O)N[C@@H]2CCOCN2)c1)C(F)F, C14H18F2N2O2

Rotational constants (GHz): 0.569, 0.162, 0.143

38
C14H18F2N2O2
C -1.4984 -2.9734 1.5233
C -3.3792 -2.0727 -2.3371
C -0.3204 -2.2859 1.7798
H -4.0115 -1.6707 -3.1290
F -3.7784 0.7736 -0.0229
C 3.1384 2.0336 1.5137
H 0.3463 -2.5813 2.5767
H -0.6042 0.1153 -0.5985
C 2.9077 2.6133 -1.2198
C -2.0219 -1.4516 -0.2827
C -0.8362 -0.7697 -0.0189
H 4.5330 1.4612 -0.8760
C -2.3425 -2.5630 0.4974
H 2.5716 4.1181 1.6270
C -2.9362 -0.9665 -1.3831
H 2.6535 1.6973 2.4281
O 3.0684 3.6510 -0.2777
C 2.4652 3.2716 0.9539
F -4.9135 -1.0922 -0.0776
H 1.8371 2.4362 -1.3720
H 1.5393 0.1207 -0.6113
C 1.3041 -0.4838 1.3174
H -1.7651 -3.8298 2.1261
H 3.8312 0.1261 0.7957
H -3.2619 -3.1012 0.3177
H -4.7910 0.1552 -1.6147
H -2.5112 -2.5402 -2.7962
C -4.1528 -0.2515 -0.8296
H 4.1781 2.2720 1.7462
H 1.3965 3.0885 0.7925
H -2.4001 -0.2055 -1.9553
C 0.0207 -1.1844 0.9998
N 1.8061 0.3214 0.3383
H -3.9441 -2.8408 -1.8135
C 3.1342 0.9049 0.4821
H 3.3494 2.9611 -2.1488
N 3.5276 1.3621 -0.8468
O 1.8601 -0.6189 2.3958

C[C@H](c1cccc(C(C)(C)C)c1)c1cn[nH]n1, C14H19N3

Rotational constants (GHz): 0.709, 0.315, 0.265

36
C14H19N3
H 2.5136 1.0129 -0.2702
H -0.1759 0.8416 3.3459
C -0.1408 0.2685 0.0150
C -2.1825 -2.1431 -2.1795
H -3.3797 1.1001 0.5316
H 3.2045 -1.5834 1.2872
N -0.5129 -1.0238 -3.1096
C 1.8347 0.0655 1.5724
C 2.1558 -1.3542 1.0913
C -2.3373 0.9008 0.7463
H -1.8683 1.5639 -3.5578
N -1.4823 -3.0418 -2.8679
C -1.5843 -0.8809 -2.3272
C -0.5194 0.7520 2.3263
H 3.2448 -0.0822 3.1888
H 2.0261 1.1641 3.4441
C 2.1903 0.1593 3.0541
H -3.0654 0.4559 -1.6779
H 0.1901 -2.7262 -3.9846
H 1.6068 -0.5428 3.6504
C -1.4762 0.5250 -0.2817
C 2.7022 1.0666 0.8015
H 1.5404 -2.0879 1.6126
C 0.3629 0.3709 1.3143
H -2.5242 1.3059 2.8427
H -3.0571 -2.4296 -1.6236
H 3.7591 0.8535 0.9710
C -1.9738 0.4281 -1.7116
H 2.4995 2.0862 1.1302
C -1.4813 1.6141 -2.5410
N -0.5083 -2.3187 -3.3907
H 1.9813 -1.4654 0.0219
H -0.3942 1.6155 -2.5926
C -1.8564 1.0150 2.0437
H 0.5150 -0.0316 -0.7935
H -1.8068 2.5461 -2.0820

C[C@H](c1cccc(CCO)c1)[C@H]1CCCCNC1, C16H25NO

Rotational constants (GHz): 0.778, 0.196, 0.188

43
C16H25NO
C 2.6266 -1.0200 -2.9222
H -4.9472 -0.3397 -0.2391
H 1.7944 -0.5195 -3.4230
H -3.8591 0.5412 -1.3146
H -2.1642 -2.1118 3.1214
H -3.9125 2.4938 0.1919
H 3.8496 -0.6109 -0.0899
C -2.0355 -1.3837 2.3324
C -3.1289 -0.9997 1.5586
H 0.6588 1.4217 -0.0044
H 0.0598 -1.1524 2.6954
C 2.0540 -1.9052 -1.8153
O -5.1680 1.6179 1.5896
H 2.8606 -2.3810 -1.2494
H 4.5501 -0.4711 -2.1475
C 1.0987 -1.1600 -0.8811
H 0.5132 2.0769 2.4399
C 3.6221 0.0317 -2.4614
C 0.7685 0.6876 0.7994
H 1.9230 -1.0952 1.1045
H 3.1217 -1.6452 -3.6692
H -1.5691 1.1953 -0.4864
C -0.7823 -0.8392 2.0917
H 3.8714 0.6762 -3.3051
C 1.7421 -0.3912 0.2826
H 0.5209 -0.4553 -1.4852
C -2.9714 -0.0682 0.5354
H -5.5405 2.0527 -0.3355
H -4.4486 1.2792 2.1295
C -4.1500 0.4036 -0.2710
H 1.5304 0.6946 2.8364
C 3.1041 0.1948 -0.0924
C -0.5983 0.0998 1.0722
C 1.2792 1.4077 2.0498
C -4.6908 1.7268 0.2614
H -4.1046 -1.4300 1.7439
C -1.7019 0.4723 0.3115
H 1.5012 -2.7163 -2.2922
H 2.1651 2.0049 1.8433
H 3.6632 1.7067 -1.3292
H 3.4197 0.8996 0.6754
N 3.0993 0.8721 -1.3880
H 0.3749 -1.8613 -0.4642